# Enthalpies of isomers of C9H10FN, computed (isolated molecules, 298.15 K, machine-learned potential, ±0.9 kJ/mol)

{"isomer": "C/C(N)=C/c1ccc(F)cc1", "relative_enthalpy_kj_per_mol": 0}
{"isomer": "C/C(N)=C\\c1ccc(F)cc1", "relative_enthalpy_kj_per_mol": 9}